Calculated positions (Å), a relaxed molecule. Atoms in the order of the SMILES, hydrogens last

C[S@](=O)[C@@H](C=O)CC1CC1

Angles: C1–S2–O3 107°, C1–S2–C4 98°, O3–S2–C4 107°, S2–C4–C5 109°, S2–C4–C7 107°, C5–C4–C7 112°, C4–C5–O6 123°, C4–C7–C8 112°, C7–C8–C9 119°, C7–C8–C10 120°, C9–C8–C10 60°, C8–C9–C10 60°, C8–C10–C9 60°

atom x y z
C1 2.331 -1.559 2.048
S2 0.562 -1.592 1.748
O3 0.285 -2.765 0.885
C4 0.454 -0.107 0.680
C5 1.342 -0.290 -0.521
O6 2.410 0.262 -0.648
C7 -1.014 0.065 0.295
C8 -1.240 1.319 -0.507
C9 -2.447 1.418 -1.391
C10 -1.079 1.287 -2.003
H11 2.538 -2.404 2.699
H12 2.592 -0.627 2.546
H13 2.873 -1.662 1.111
H14 0.825 0.728 1.278
H15 0.973 -1.001 -1.277
H16 -1.618 0.081 1.206
H17 -1.331 -0.808 -0.281
H18 -0.931 2.235 -0.020
H19 -2.947 2.371 -1.465
H20 -3.097 0.557 -1.436
H21 -0.653 2.152 -2.488
H22 -0.832 0.340 -2.461